Conformers of COC(=O)N1C[C@@H](C#N)CC1=O (calculated, isolated molecules, atoms numbered as in the SMILES, hydrogens last, from a machine-learned potential, ±0.4 kJ/mol)

{"conformer": "1", "shape": "C1-O2-C3-O4 0°; O2-C3-N5-C6 180°", "delta_e_kj_per_mol": 0.0}
{"conformer": "2", "shape": "C1-O2-C3-O4 1°; O2-C3-N5-C6 -178°", "delta_e_kj_per_mol": 2.3}
{"conformer": "3", "shape": "C1-O2-C3-O4 0°; O2-C3-N5-C6 1°", "delta_e_kj_per_mol": 7.0}
{"conformer": "4", "shape": "C1-O2-C3-O4 1°; O2-C3-N5-C6 0°", "delta_e_kj_per_mol": 9.9}